**Computed reaction energies (gas phase, 298.15 K, ±0.6 kcal/mol)**

reaction: ΔH (kcal/mol); ΔG (kcal/mol)
- CCC(=O)NCN(C)C + C → CCC + CN(C)CNC=O: 9.1; 7.5
- CCC(=O)NCN(C)C + ClCl → CCC(=O)NC(Cl)N(C)C + Cl: -33.5; -33.2
- CCC(=O)NCN(C)C + ClCl → CC(Cl)C(=O)NCN(C)C + Cl: -30.6; -29.4
- CCC(=O)NCN(C)C + C → CC + CC(=O)NCN(C)C: 2.6; 1.2
- CCC(=O)NCNC(C)=O + ClCl → CC(=O)NCNC(=O)C(C)Cl + Cl: -29.4; -28.3
- CCC(=O)NCNC(C)=O + O → CC(=O)O + CCC(=O)NCN: 6.5; 5.1
- CCC(=O)NCNC(C)=O + C → CC + CC(=O)NCNC(C)=O: 2.6; 1.6
- CCC(=O)NCO → CCC(=O)NC=O + [H][H]: 9.9; 1.1
- CCC(=O)NCO + O → CCC(=O)O + NCO: 5.2; 3.7
- CCC(=O)NCO + ClCl → CCC(=O)NC(O)Cl + Cl: -31.7; -30.9
- CCC(=O)NCO + ClCl → CC(Cl)C(=O)NCO + Cl: -29.6; -28.7
- CCC(=O)NCSC + C → CC + CSCNC(C)=O: 2.6; 1.3
- CCC(=O)NCSC + O → CCC(=O)O + CSCN: 4.9; 3.5
- CCC(=O)NCSC + ClCl → CSCNC(=O)CCCl + Cl: -29.3; -28.1
- CCC(=O)NCSC + ClCl → CSCNC(=O)C(C)Cl + Cl: -30.0; -28.9